Conformers of CN[C@@H]1[C@@H](OC)OC[C@@H]1C, computed (isolated molecules, atoms numbered as in the SMILES, hydrogens last, machine-learned potential, ±0.004 eV):

conformer: shape | relative energy (eV)
1: C1-N2-C3-C4 -76°; C3-C4-O5-C6 179° | 0.000
2: C1-N2-C3-C4 -169°; C3-C4-O5-C6 -176° | 0.021
3: C1-N2-C3-C4 -64°; C3-C4-O5-C6 -177° | 0.029
4: C1-N2-C3-C4 -158°; C3-C4-O5-C6 180° | 0.062
5: C1-N2-C3-C4 56°; C3-C4-O5-C6 -180° | 0.092